**Computed bond dissociation enthalpy by substituent (gas phase, 298.15 K, machine-learned potential, ±0.02 eV)**

| substituent | molecule | product | bond dissociation enthalpy (eV) |
| --- | --- | --- | --- |
| fluoro | Cc1cccc(C(=O)OCF)c1 | Cc1cccc([C]=O)c1 + [O]CF | 4.109 |
| acetoxy | CC(=O)OCOC(=O)c1cccc(C)c1 | CC(=O)OC[O] + Cc1cccc([C]=O)c1 | 4.202 |
| methoxy | COCOC(=O)c1cccc(C)c1 | COC[O] + Cc1cccc([C]=O)c1 | 4.206 |
| methylthio | CSCOC(=O)c1cccc(C)c1 | CSC[O] + Cc1cccc([C]=O)c1 | 4.225 |
| cyclopropyl | Cc1cccc(C(=O)OCC2CC2)c1 | Cc1cccc([C]=O)c1 + [O]CC1CC1 | 4.337 |
| isopropyl | Cc1cccc(C(=O)OCC(C)C)c1 | Cc1cccc([C]=O)c1 + CC(C)C[O] | 4.347 |
| ethynyl | C#CCOC(=O)c1cccc(C)c1 | C#CC[O] + Cc1cccc([C]=O)c1 | 4.352 |
| ethyl | CCCOC(=O)c1cccc(C)c1 | CCC[O] + Cc1cccc([C]=O)c1 | 4.353 |
| methylsulfonyl | Cc1cccc(C(=O)OCS(C)(=O)=O)c1 | Cc1cccc([C]=O)c1 + CS(=O)(=O)C[O] | 4.355 |
| benzyl | Cc1cccc(C(=O)OCCc2ccccc2)c1 | Cc1cccc([C]=O)c1 + [O]CCc1ccccc1 | 4.367 |
| cyano | Cc1cccc(C(=O)OCC#N)c1 | Cc1cccc([C]=O)c1 + N#CC[O] | 4.367 |
| acetamido | CC(=O)NCOC(=O)c1cccc(C)c1 | CC(=O)NC[O] + Cc1cccc([C]=O)c1 | 4.401 |